**Computed heats of reaction (gas phase, 298.15 K, machine-learned potential, ±0.03 eV)**

reaction,type,reaction enthalpy (eV),ΔG (eV)
CC(=O)c1ccc(F)o1 + ClCl (chlorine) → CC(=O)c1cc(Cl)c(F)o1 + Cl (hydrogen chloride),chlorination of the aromatic ring,-1.020,-1.006
CC(=O)c1ccc(F)o1 + CN (methylamine) → CN=C(C)c1ccc(F)o1 + O (water),imine formation with methylamine,-0.006,0.029
CC(=O)c1ccc(N)o1 + ClCl (chlorine) → CC(=O)c1cc(Cl)c(N)o1 + Cl (hydrogen chloride),chlorination of the aromatic ring,-1.155,-1.137
CC(=O)c1ccc(N)o1 + O[N+](=O)[O-] (nitric acid) → CC(=O)c1oc(N)cc1[N+](=O)[O-] + O (water),nitration of the aromatic ring with nitric acid,-0.945,-0.864
CC(=O)c1ccco1 (2-acetylfuran) + ClCl (chlorine) → CC(=O)c1ccc(Cl)o1 + Cl (hydrogen chloride),chlorination of the aromatic ring,-1.146,-1.129
CC(=O)c1ccco1 (2-acetylfuran) + ClCl (chlorine) → CC(=O)c1occc1Cl + Cl (hydrogen chloride),chlorination of the aromatic ring,-1.060,-1.040
CC(C)(C)c1ccco1 (2-tert-butylfuran) + O[N+](=O)[O-] (nitric acid) → CC(C)(C)c1ccc([N+](=O)[O-])o1 + O (water),nitration of the aromatic ring with nitric acid,-1.164,-1.102
CC(C)(C)c1ccco1 (2-tert-butylfuran) + O[N+](=O)[O-] (nitric acid) → CC(C)(C)c1occc1[N+](=O)[O-] + O (water),nitration of the aromatic ring with nitric acid,-1.109,-1.018